Enthalpies of isomers (calculated, gas phase, 298.15 K)

**C9H10N2O2S (±0.03 eV)**

isomer                         relative enthalpy (eV)
CSCC(=O)O/N=C/c1ccncc1         1.975
CS/C=N/OC(=O)Cc1ccncc1         1.925
C[S@@](=O)/C=N\C(=O)Cc1ccncc1  1.727
CC(=O)NCC(=O)/N=C/c1cccs1      0.171
CC(=O)N/C=N\C(=O)Cc1cccs1      0.000

**C6H11NO2S (±0.009 eV)**

isomer                  relative enthalpy (eV)
CO/C(CS)=N\C[C@@H]1CO1  0.210
CO/C(CS)=N/C[C@@H]1CO1  0.000